Proton affinities of CN(C)c1ccc(S(C)(=O)=O)s1 (computed, gas phase, 298.15 K, machine-learned potential, ±2 kJ/mol)

ion formed: atom; proton affinity (kJ/mol)
- C[NH+](C)c1ccc(S(C)(=O)=O)s1: N; 881.5
- CN(C)c1ccc(S(C)(=O)=[OH+])s1: O; 867.6